# Computed conformers (isolated molecules, atoms numbered as in the SMILES, hydrogens last, machine-learned potential, ±0.004 eV)

## OCCc1ccccc1C(F)F

conformer	shape	relative energy (eV)
1	H13-O1-C2-C3 -71°; O1-C2-C3-C4 59°; C2-C3-C4-C5 81°; C8-C9-C10-F11 106°	0.000
2	H13-O1-C2-C3 68°; O1-C2-C3-C4 -62°; C2-C3-C4-C5 84°; C8-C9-C10-F11 116°	0.004
3	H13-O1-C2-C3 -172°; O1-C2-C3-C4 67°; C2-C3-C4-C5 84°; C8-C9-C10-F11 107°	0.009
4	H13-O1-C2-C3 -67°; O1-C2-C3-C4 -180°; C2-C3-C4-C5 81°; C8-C9-C10-F11 116°	0.028

## CO[C@@H]1CC[C@@H](Oc2ccccc2)C1

conformer	shape	relative energy (eV)
1	C1-O2-C3-C4 -78°; C5-C6-O7-C8 -174°; C6-O7-C8-C9 -179°	0.000
2	C1-O2-C3-C4 -169°; C5-C6-O7-C8 -172°; C6-O7-C8-C9 -179°	0.007
3	C1-O2-C3-C4 -167°; C5-C6-O7-C8 -77°; C6-O7-C8-C9 177°	0.015
4	C1-O2-C3-C4 -78°; C5-C6-O7-C8 -169°; C6-O7-C8-C9 -178°	0.053

## CO[C@@H]1CC[C@H](Oc2ccccc2)C1

conformer	shape	relative energy (eV)
1	C1-O2-C3-C4 -69°; C5-C6-O7-C8 174°; C6-O7-C8-C9 -2°	0.000
2	C1-O2-C3-C4 -172°; C5-C6-O7-C8 168°; C6-O7-C8-C9 3°	0.002
3	C1-O2-C3-C4 -71°; C5-C6-O7-C8 77°; C6-O7-C8-C9 -180°	0.012
4	C1-O2-C3-C4 -173°; C5-C6-O7-C8 76°; C6-O7-C8-C9 4°	0.031